# Computed tautomeric equilibria (isolated molecules, 298.15 K, ±2 kJ/mol)

tautomer A: tautomer B | ΔH (A to B) (kJ/mol) | ΔG (A to B) (kJ/mol)
- CC(C)=C1C=NC(=[N+]([O-])O)C=N1: CC(C)c1cnc([N+](=O)[O-])cn1 | -72.7 | -71.5
- CC(C)=C1C=NC([N+](=O)[O-])=CN1: CC(C)c1cnc([N+](=O)[O-])cn1 | -71.0 | -68.0
- CC(C)=C1C=NC([N+](=O)[O-])C=N1: CC(C)c1cnc([N+](=O)[O-])cn1 | -84.9 | -83.0